# Computed bond dissociation enthalpies of CS(=O)CC(=O)OC(=O)Cc1ccc(N)cc1 (isolated molecules, 298.15 K, from a machine-learned potential, ±0.03 eV)

bond  radicals formed                                           bond dissociation enthalpy (eV)
C-H   CS(=O)CC(=O)OC(=O)Cc1c[c]c(N)cc1 + hydrogen atom ([H])    4.911
C-H   CS(=O)CC(=O)OC(=O)Cc1[c]cc(N)cc1 + hydrogen atom ([H])    4.882
C-N   CS(=O)CC(=O)OC(=O)Cc1cc[c]cc1 + amino radical ([NH2])     4.523
C-H   [CH2]S(=O)CC(=O)OC(=O)Cc1ccc(N)cc1 + hydrogen atom ([H])  4.411
C-C   [CH2]C(=O)OC(=O)CS(C)=O + Nc1cc[c]cc1                     4.349
C-H   CS(=O)[CH]C(=O)OC(=O)Cc1ccc(N)cc1 + hydrogen atom ([H])   4.202
C-O   CS(=O)CC([O])=O + Nc1ccc(C[C]=O)cc1                       4.063
C-O   CS(=O)C[C]=O + Nc1ccc(CC([O])=O)cc1                       3.970
N-H   CS(=O)CC(=O)OC(=O)Cc1ccc([NH])cc1 + hydrogen atom ([H])   3.930
C-C   [CH2]S(C)=O + Nc1ccc(CC(=O)O[C]=O)cc1                     3.888
C-H   CS(=O)CC(=O)OC(=O)[CH]c1ccc(N)cc1 + hydrogen atom ([H])   3.607
C-C   CS(=O)CC(=O)O[C]=O + [CH2]c1ccc(N)cc1                     3.483
C-S   methyl radical ([CH3]) + Nc1ccc(CC(=O)OC(=O)C[S]=O)cc1    2.414
C-S   C[S]=O + [CH2]C(=O)OC(=O)Cc1ccc(N)cc1                     2.133